Electron affinities of radicals, computed (gas phase, 298.15 K, machine-learned potential, ±0.02 eV)

radical             anion                electron affinity (eV)
[CH2]C(=O)NCC(=N)O  [CH2-]C(=O)NCC(=N)O  2.224
CC(=O)[N]CC(=N)O    CC(=O)[N-]CC(=N)O    3.526
CC(=O)NCC(=N)[O]    CC(=O)NCC(=N)[O-]    3.454